**Computed conformers of N#CCC(=O)CC(F)(F)F (gas phase, atoms numbered as in the SMILES, hydrogens last, ±0.4 kJ/mol)**

{"conformer": "1", "shape": "C2-C3-C4-O5 136°; C3-C4-C6-C7 -67°; C4-C6-C7-F8 -54°", "delta_e_kj_per_mol": 0.00}
{"conformer": "2", "shape": "C2-C3-C4-O5 10°; C3-C4-C6-C7 -51°; C4-C6-C7-F8 69°", "delta_e_kj_per_mol": 4.76}
{"conformer": "3", "shape": "C2-C3-C4-O5 0°; C3-C4-C6-C7 -180°; C4-C6-C7-F8 180°", "delta_e_kj_per_mol": 9.34}
{"conformer": "4", "shape": "C2-C3-C4-O5 89°; C3-C4-C6-C7 56°; C4-C6-C7-F8 175°", "delta_e_kj_per_mol": 11.03}